Geometry (computed, gas phase, Å, at the energy minimum):

29
C12H14O2S
C -1.97 -0.60 1.07
C 1.00 -0.38 -2.11
C -1.84 -0.01 -0.29
O -2.50 -1.67 1.28
H 3.95 0.37 1.07
H -1.53 -0.30 3.13
H 2.89 -1.75 1.76
H 2.00 -0.66 -2.44
H 0.47 -1.81 2.29
C 0.77 1.47 1.53
C -1.71 -0.30 -2.76
C 0.94 -0.88 1.99
C 2.13 1.51 1.22
H 2.59 2.44 0.93
C -1.32 0.20 2.18
O -1.70 1.10 -2.79
C 2.30 -0.85 1.69
C -1.98 -0.77 -1.37
H -1.74 1.20 2.21
H 0.93 0.70 -2.05
H -2.45 -0.72 -3.45
H -1.56 1.03 -0.38
H -2.22 -1.82 -1.26
H 0.81 -0.82 -1.13
S -0.14 -1.02 -3.35
H -1.37 1.36 -3.66
C 2.90 0.35 1.30
C 0.17 0.28 1.92
H 0.18 2.37 1.46
SMILES: CS[C@H](O)/C=C/C(=O)Cc1ccccc1

29
C12H14O2S
C 2.40 -3.31 -3.60
C -2.92 2.39 2.56
H 1.87 -4.26 -3.66
C 0.60 -2.29 -1.81
H 0.23 -0.89 1.39
H 0.11 -2.89 0.22
H 3.44 -3.46 -3.88
C -0.39 1.85 1.50
S 2.39 -2.68 -1.92
H 1.94 -2.58 -4.27
H -3.42 3.09 0.59
H -1.18 2.62 -0.34
H 0.10 1.15 3.47
O 1.06 0.76 -1.33
C 0.35 -2.00 -0.36
C 0.44 -0.85 0.33
C -2.65 2.67 1.22
H 1.40 2.44 0.44
H -2.13 1.62 4.40
C 0.96 1.55 0.90
C 0.84 0.49 -0.17
C -1.39 2.40 0.70
O 0.17 -1.33 -2.72
H -3.90 2.59 2.97
H 1.64 1.20 1.68
C -1.93 1.84 3.36
H 0.55 -0.48 -2.43
C -0.67 1.57 2.84
H 0.07 -3.21 -2.07
SMILES: CS[C@H](O)/C=C\C(=O)Cc1ccccc1

37
C18H14N2OS2
H 1.23 -2.34 3.54
H -0.06 1.44 -0.31
H -1.44 4.26 4.68
H -0.56 2.02 5.18
H -0.03 -3.15 -5.92
S -1.05 -0.62 -1.96
C 0.75 -0.78 -1.53
C 0.24 0.20 3.36
H 1.84 -3.74 1.60
H 1.12 -1.62 -2.12
H -1.65 5.03 2.33
C -2.24 -2.70 -3.30
S -2.09 -3.67 -4.70
H -3.07 -2.80 -2.62
C -0.61 -2.88 -5.06
O 1.46 0.39 -1.80
N -0.25 -1.95 -4.22
H 2.22 -0.22 -3.62
H -0.98 3.56 0.47
C 0.88 -1.13 -0.07
C -0.89 3.23 1.50
C 0.62 -0.65 2.31
C 1.67 0.61 -3.18
N 1.34 -2.33 0.16
C 1.45 -2.74 1.47
H 0.72 0.72 -3.71
H 0.34 -0.14 4.38
C -0.38 1.92 1.75
C -1.26 4.04 2.53
H 2.25 1.52 -3.26
C -0.65 2.36 4.15
C -0.26 1.48 3.10
C -1.14 3.60 3.87
C -1.18 -1.84 -3.21
C 0.50 -0.20 0.96
C 1.12 -1.96 2.53
C 0.01 1.08 0.71
SMILES: CO[C@H](Sc1cscn1)c1nccc2cc3ccccc3cc12

30
C10H16O4
C 0.17 -2.61 4.29
C 0.49 0.04 1.80
H -0.75 -1.69 2.03
H -1.10 2.16 -4.41
H 0.27 -2.52 5.36
H 0.90 0.68 -2.10
C -0.03 1.21 -0.18
C 2.86 0.72 1.35
O -2.04 0.07 -5.76
C -1.07 1.31 -2.44
C 0.25 -1.36 2.33
O 0.32 -0.04 0.40
C 1.85 0.55 2.20
H 0.69 1.97 0.12
H -2.84 -0.40 -6.03
H -0.84 -2.98 4.05
H 3.83 1.06 1.69
O -3.21 0.11 -3.85
C -2.22 0.40 -4.46
H 0.90 -3.33 3.91
H 2.74 0.51 0.29
H 1.98 0.74 3.26
H -0.13 0.71 -4.28
H -0.27 0.70 2.23
C -0.02 1.04 -1.66
C -1.05 1.18 -3.93
H -2.00 1.64 -2.00
H 0.98 -2.04 1.88
H -1.03 1.51 0.16
O 0.38 -1.34 3.73
SMILES: C=C[C@H](COC)OC/C=C/CC(=O)O